**Cd13 clusters (±0.05 eV), calculated**

| isomer | shape | relative energy (eV) |
| --- | --- | --- |
| A | compact | 0.0 |
| B | compact | 0.0 |
| C | compact | 0.1 |
| D | compact | 0.1 |

Isomer A (Å):
Cd -0.686 -1.888 3.209
Cd -0.361 -4.231 1.271
Cd -2.660 -0.494 -1.969
Cd 2.496 -4.478 0.404
Cd 0.296 -0.010 1.028
Cd 1.966 -3.419 3.096
Cd 0.715 -2.506 -0.909
Cd -0.750 -2.331 -3.598
Cd 2.981 -1.537 0.895
Cd -1.974 -1.890 0.515
Cd 1.922 -0.484 3.518
Cd -0.191 0.666 -3.101
Cd 2.097 0.170 -1.295

Isomer B (Å):
13
Cd13
Cd      1.936      1.169     -1.960
Cd      1.311      3.333      2.383
Cd     -2.515     -0.073     -0.132
Cd     -1.228      1.706      1.808
Cd      1.762      3.808     -0.591
Cd      1.261      0.453      3.022
Cd     -2.776     -0.105     -3.187
Cd      3.028      1.349      0.819
Cd     -0.785      2.211     -1.187
Cd     -0.811      4.519      0.700
Cd      0.496     -0.293      0.241
Cd      0.172     -0.436     -3.678
Cd     -1.325     -2.424     -1.908

Isomer C (Å):
13
Cd13
Cd     -0.170     -0.087     -0.785
Cd      4.740      0.990      0.441
Cd      0.876     -3.325      1.122
Cd      3.795     -2.702      0.339
Cd      1.300      2.007     -2.606
Cd      0.813     -0.905     -3.369
Cd      3.024     -0.280     -1.542
Cd      0.027      3.876     -0.826
Cd      2.254     -0.132      1.481
Cd      2.808      3.355      0.007
Cd      0.120      2.076      1.423
Cd      1.576     -3.361     -1.743
Cd     -0.553     -0.820      1.980

**Cd7 clusters (±0.5 kcal/mol)**

| isomer | shape | neighbours per atom | mean bond (Å) | relative energy (kcal/mol) |
| --- | --- | --- | --- | --- |
| A | long | 3.4 | 3.18 | 0 |
| B | long | 3.4 | 3.14 | 1 |
| C | flattened | 3.7 | 3.20 | 2 |
| D | flattened | 3.7 | 3.23 | 2 |

Isomer A (Å):
7
Cd7
Cd      0.756     -2.411      1.414
Cd     -1.494     -2.154     -0.833
Cd      3.676      1.299     -1.139
Cd      2.251      1.055      1.694
Cd     -1.187      0.060      1.444
Cd      0.941     -0.206     -0.947
Cd      1.026      2.962     -0.499

Isomer B (Å):
Cd -0.514 -4.410 1.177
Cd -1.072 -1.860 2.974
Cd -0.818 1.431 -0.608
Cd -0.849 -0.747 -2.920
Cd 1.897 -2.524 2.046
Cd -3.129 -0.729 -0.702
Cd -0.185 -1.557 -0.019

Isomer C (Å):
atom,x,y,z
Cd,-3.594,1.073,-1.218
Cd,-2.178,-1.520,-0.168
Cd,-0.083,-3.566,0.857
Cd,0.906,-1.482,-1.406
Cd,0.497,-0.408,1.369
Cd,-0.489,1.487,-1.147
Cd,2.550,1.181,-0.579

**Li14 clusters (from a machine-learned potential, ±0.05 eV)**

| isomer | shape | relative energy (eV) |
| --- | --- | --- |
| A | compact | 0.0 |
| B | flattened | 0.1 |
| C | compact | 0.2 |
| D | compact | 0.2 |

Isomer A (Å):
atom,x,y,z
Li,1.335,0.395,-0.404
Li,0.647,2.075,2.455
Li,0.576,-1.049,-3.369
Li,-2.454,2.473,2.294
Li,-3.244,1.030,-0.684
Li,-1.072,-0.524,-1.371
Li,0.166,-2.773,-0.781
Li,-2.536,-0.690,-3.555
Li,-2.059,4.211,-0.288
Li,-2.939,-2.345,-0.918
Li,-1.227,-0.545,1.378
Li,1.044,3.752,-0.158
Li,-0.696,1.969,-2.472
Li,-0.835,1.951,0.281

Isomer B (Å):
Li (0.03, 2.85, -1.09); Li (-0.75, -4.52, -0.81); Li (-1.31, 0.46, 0.17); Li (2.78, -1.01, -1.68); Li (-2.12, -2.42, 1.15); Li (0.42, -1.93, -0.12); Li (0.79, -2.78, -3.00); Li (-0.26, 2.59, 2.02); Li (2.71, 1.88, -2.42); Li (0.40, 0.15, -2.36); Li (2.22, -0.41, -4.58); Li (-0.01, -0.51, 2.49); Li (-1.75, -1.83, -1.75); Li (1.51, 0.88, 0.30)

Isomer C (Å):
14
Li14
Li      1.690      1.088      0.962
Li     -0.447      3.095     -0.281
Li     -1.366      0.649      1.547
Li     -2.829      1.069     -1.562
Li      1.800     -1.271     -1.137
Li     -0.915      2.565     -3.199
Li     -0.272      0.641     -1.169
Li     -0.553     -0.477     -3.513
Li     -1.596     -1.750     -0.481
Li      1.772      1.708     -2.420
Li      0.726      0.167      3.665
Li      3.165     -1.414      1.906
Li      0.504     -1.360      1.361
Li     -1.649     -2.111      2.834

**Mg8 clusters (±0.05 eV)**

| isomer | shape | neighbours per atom | mean bond (Å) | relative energy (eV) |
| --- | --- | --- | --- | --- |
| A | compact | 4.8 | 3.15 | 0.0 |
| B | compact | 3.8 | 3.11 | 0.1 |
| C | compact | 4.5 | 3.17 | 0.1 |
| D | compact | 4.0 | 3.14 | 0.2 |
| E | long | 4.2 | 3.14 | 0.2 |

Isomer A (Å):
Mg -2.245 0.537 2.394
Mg -1.997 -2.427 1.150
Mg 0.798 0.881 -1.748
Mg 0.348 -0.411 1.287
Mg -0.334 2.570 0.795
Mg -2.038 0.243 -0.615
Mg -1.486 -0.127 -3.575
Mg -0.189 -2.080 -1.544

Isomer B (Å):
8
Mg8
Mg      1.429     -4.669      1.677
Mg      1.432     -2.626      3.912
Mg      1.931      0.463      2.454
Mg     -0.447      0.901      0.498
Mg     -0.765     -0.307      3.381
Mg      0.198     -2.044      0.821
Mg      1.532     -0.036      5.490
Mg     -1.259     -3.813      2.915

Isomer C (Å):
Mg 1.561 1.066 -2.187
Mg -1.186 0.876 1.185
Mg 0.413 3.063 -0.419
Mg 0.067 -1.327 -0.752
Mg -1.727 1.080 -1.999
Mg -0.095 -1.682 2.175
Mg -2.783 -1.313 0.016
Mg 2.033 0.559 1.031